Calculated enthalpies of isomers (isolated molecules, 298.15 K):

C13H14ClNO (±0.7 kcal/mol):

isomer: enthalpy above the lowest of these (kcal/mol)
CC(=O)CCC[C@@H](Cl)c1ccc(C#N)cc1: 0.0
Nc1ccc(CC[C@@H](Cl)c2ccco2)cc1: 8.3
NC[C@@H](Cc1ccc(Cl)cc1)c1ccco1: 13.2
O=C(CC1CCC1)/N=C/c1ccc(Cl)cc1: 22.1
O=C(Cc1ccc(Cl)cc1)/N=C\C1CCC1: 24.0
C#CCNC(=O)[C@@H](CCl)Cc1ccccc1: 29.1
CC#CC/C(=N\Cc1ccc(Cl)cc1)OC: 49.3
C#CCC/N=C(\Cc1ccc(Cl)cc1)OC: 51.7

C17H20F2O (±0.9 kcal/mol):

C=C(c1ccccc1CC(=O)C1CCCCC1)C(F)F: 0.0
CC(=O)c1cccc(/C=C/C2CCCCC2)c1C(F)F: 1.7

C9H8ClN5O (±0.3 kcal/mol):

Cl/C(=C/c1nn[nH]n1)COc1cccnc1: 0.0
Cl/C(=C\c1nn[nH]n1)COc1cccnc1: 0.3

C9H7N5 (±0.2 kcal/mol):

C(=C\c1nccnn1)/c1ccncn1: 0.0
C(=C/c1nccnn1)/c1ccncn1: 6.2